# Conformers of C[C@@]12NC[C@@](Cc3nnn[nH]3)([N+](=O)[O-])[C@@]1(Cl)N(C(N)=O)C[C@H]2O (calculated, gas phase, atoms numbered as in the SMILES, hydrogens last, ±0.004 eV)

| conformer | shape | energy above the lowest (eV) |
| --- | --- | --- |
| 1 | C4-C5-C6-C7 -69°; C5-C6-C7-N8 84°; C4-C5-N12-O13 -35°; C15-N17-C18-N19 -171°; N17-C18-N19-H33 -24°; hydrogen bond N11-H···O20 2.13 Å | 0.000 |
| 2 | C4-C5-C6-C7 59°; C5-C6-C7-N8 -81°; C4-C5-N12-O13 157°; C15-N17-C18-N19 -171°; N17-C18-N19-H33 -26° | 0.067 |
| 3 | C4-C5-C6-C7 -67°; C5-C6-C7-N8 86°; C4-C5-N12-O13 154°; C15-N17-C18-N19 -169°; N17-C18-N19-H33 -168°; hydrogen bond N11-H···O20 2.07 Å | 0.081 |
| 4 | C4-C5-C6-C7 43°; C5-C6-C7-N8 -95°; C4-C5-N12-O13 147°; C15-N17-C18-N19 -169°; N17-C18-N19-H33 -24° | 0.140 |